# Bond strengths, calculated (gas phase, 298.15 K, from a machine-learned potential, ±0.5 kcal/mol)

## Cc1ncc(F)cn1

bond,radicals formed,bond dissociation enthalpy (kcal/mol)
C-C,[CH3] + Fc1cn[c]nc1,103.8
C-F,Cc1nc[c]cn1 + [F],125.0
C-H,[CH2]c1ncc(F)cn1 + [H],92.4
C-H,Cc1n[c]c(F)cn1 + [H],106.9

## Cc1ncc(O)cn1

bond,radicals formed,bond dissociation enthalpy (kcal/mol)
C-C,[CH3] + Oc1cn[c]nc1,103.3
C-O,Cc1nc[c]cn1 + [OH],111.0
C-H,[CH2]c1ncc(O)cn1 + [H],91.7
C-H,Cc1n[c]c(O)cn1 + [H],104.9
O-H,Cc1ncc([O])cn1 + [H],87.9